Calculated geometry and vibrations (gas phase, Å, at the energy minimum):

**C=C(c1ccc(C#N)cc1)C1CC1, C12H11N**

24
C=C(c1ccc(C#N)cc1)C1CC1 C12H11N
C -1.01 -0.68 0.38
C -2.94 -0.52 -1.06
H -0.36 1.31 -2.28
N -5.38 -1.16 -1.62
C 1.60 1.75 -0.47
H 2.62 2.02 -0.26
H 1.83 -1.45 0.25
C 1.10 0.56 -0.12
C -4.29 -0.87 -1.37
C -0.29 0.19 -0.45
C -0.92 0.67 -1.60
C 1.92 -0.36 2.16
H 3.51 0.93 1.31
H 0.99 2.49 -0.97
C -2.22 0.33 -1.91
H -2.88 -1.69 0.74
H -0.55 -1.07 1.27
H 3.94 -0.83 1.36
C -2.32 -1.02 0.09
C 3.16 -0.09 1.36
H -2.70 0.71 -2.80
H 1.86 -1.28 2.72
C 1.89 -0.44 0.65
H 1.43 0.49 2.61

Harmonic vibrations (cm^-1): 46, 66, 75, 118, 172, 190, 262, 298, 326, 370, 411, 476, 504, 544, 558, 629, 662, 666, 704, 762, 775, 807, 839, 854, 856, 868, 922, 939, 969, 981, 994, 1038, 1054, 1086, 1109, 1127, 1134, 1139, 1200, 1206, 1225, 1225, 1288, 1313, 1337, 1423, 1432, 1456, 1473, 1515, 1546, 1599, 1656, 1676, 2279, 3142, 3153, 3158, 3163, 3196, 3200, 3211, 3214, 3233, 3248, 3252
Zero-point energy: 122.0 kcal/mol
Entropy at 298.15 K (vibrations below 60 cm^-1 counted as 60): 443.5 J/(mol K)
Rotational constants (GHz): 2.452, 0.389, 0.343

**CP(C)[C@@H](N[Si](C)(C)C)C(=O)O, C7H18NO2PSi**

30
CP(C)[C@@H](N[Si](C)(C)C)C(=O)O C7H18NO2PSi
H 1.22 -0.21 -2.69
H 0.56 -4.20 1.70
C 0.92 -3.27 1.28
H -1.67 -2.80 2.89
H 1.49 -3.50 0.38
N -0.70 0.30 -0.14
O 1.99 -0.41 2.11
H -0.48 1.15 1.58
H 1.57 -2.76 2.00
O 0.26 0.99 2.20
Si -0.22 1.38 -1.44
C 0.36 0.42 -2.93
C -1.19 -1.89 2.52
H -1.94 -1.11 2.47
H -2.55 1.76 -2.18
C 1.18 2.42 -0.79
H -2.05 2.98 -1.00
H 0.86 3.03 0.06
C -1.72 2.39 -1.86
H -1.50 3.08 -2.67
C 0.96 -0.01 1.65
H 1.09 -0.88 -0.28
H -0.43 -0.22 -3.32
H -0.41 -1.60 3.22
H 0.67 1.10 -3.73
C 0.29 -0.62 0.42
H -1.58 -0.17 -0.31
P -0.53 -2.25 0.84
H 1.55 3.09 -1.57
H 2.02 1.81 -0.46

Harmonic vibrations (cm^-1): 28, 41, 51, 84, 125, 142, 154, 160, 165, 173, 177, 187, 204, 220, 226, 232, 251, 286, 309, 335, 370, 516, 574, 602, 634, 676, 680, 693, 698, 710, 732, 764, 770, 792, 801, 832, 840, 868, 870, 884, 894, 919, 947, 977, 1107, 1171, 1235, 1292, 1296, 1303, 1314, 1322, 1336, 1379, 1416, 1456, 1458, 1459, 1463, 1467, 1470, 1471, 1476, 1480, 1482, 1818, 3025, 3028, 3029, 3030, 3031, 3035, 3106, 3108, 3110, 3112, 3118, 3120, 3122, 3125, 3126, 3136, 3513, 3530
Zero-point energy: 155.4 kcal/mol
Entropy at 298.15 K (vibrations below 60 cm^-1 counted as 60): 554.6 J/(mol K)
Rotational constants (GHz): 1.065, 0.444, 0.403

**N#C[C@@](N)(COC(F)(F)F)Oc1ccccc1, C10H9F3N2O2**

26
N#C[C@@](N)(COC(F)(F)F)Oc1ccccc1 C10H9F3N2O2
C -1.50 -1.00 1.08
C -1.90 -1.66 2.23
H 1.56 2.20 -1.81
C 0.83 0.77 -0.39
H -2.92 -1.58 2.57
N 3.30 0.36 0.46
C -0.18 -1.13 0.65
O 0.19 -0.50 -0.53
C 2.22 0.56 0.10
H 0.13 1.38 1.42
H 1.32 0.55 -2.46
C 0.73 -1.91 1.35
C -0.99 -2.44 2.95
H 1.75 -2.00 0.99
N 0.20 1.72 0.47
C -0.55 2.10 -3.44
H -2.19 -0.41 0.50
C 0.93 1.32 -1.80
O -0.41 1.67 -2.18
F 0.18 3.19 -3.68
H -0.73 1.93 0.12
F -1.82 2.38 -3.63
H -1.31 -2.95 3.84
H 1.02 -3.17 3.05
F -0.17 1.18 -4.33
C 0.32 -2.56 2.50

Harmonic vibrations (cm^-1): 12, 19, 41, 70, 91, 104, 140, 164, 192, 214, 269, 327, 361, 363, 417, 423, 440, 466, 480, 506, 549, 593, 625, 625, 631, 648, 690, 712, 750, 800, 824, 851, 856, 915, 927, 951, 988, 1008, 1021, 1025, 1044, 1094, 1102, 1114, 1173, 1185, 1204, 1244, 1252, 1285, 1309, 1313, 1320, 1346, 1348, 1453, 1487, 1508, 1529, 1638, 1643, 1660, 2294, 3085, 3154, 3188, 3196, 3204, 3212, 3218, 3521, 3616
Zero-point energy: 117.3 kcal/mol
Entropy at 298.15 K (vibrations below 60 cm^-1 counted as 60): 523.3 J/(mol K)
Rotational constants (GHz): 0.923, 0.244, 0.213

**NC(=O)c1c[nH]c2cc(C(F)(F)F)ccc12, C10H7F3N2O**

23
NC(=O)c1c[nH]c2cc(C(F)(F)F)ccc12 C10H7F3N2O
H -2.76 1.08 -2.23
C -1.94 0.74 -1.62
O -2.71 3.30 -0.59
H 2.27 -0.43 1.90
F 2.54 -3.54 -0.55
H 0.63 1.39 1.67
C -0.34 0.49 -0.05
C 1.54 -0.46 1.11
H -2.15 3.61 1.77
C 0.60 0.55 0.99
H -1.46 -1.03 -2.66
C -1.99 2.57 0.06
C 1.55 -1.54 0.21
F 2.43 -3.23 1.58
C -0.28 -0.60 -0.95
N -1.26 -0.41 -1.89
C 0.66 -1.62 -0.84
H 0.69 -2.44 -1.54
F 3.83 -2.10 0.41
N -1.64 2.86 1.35
C -1.42 1.33 -0.49
C 2.59 -2.61 0.41
H -1.36 2.11 1.96

Harmonic vibrations (cm^-1): 15, 55, 68, 116, 143, 185, 228, 262, 269, 343, 394, 401, 417, 433, 452, 464, 517, 541, 555, 581, 611, 626, 656, 673, 711, 758, 775, 783, 812, 834, 876, 892, 932, 972, 1047, 1080, 1104, 1116, 1168, 1176, 1204, 1217, 1258, 1288, 1350, 1364, 1380, 1411, 1443, 1494, 1552, 1586, 1618, 1631, 1680, 1751, 3195, 3210, 3213, 3273, 3583, 3682, 3712
Zero-point energy: 101.7 kcal/mol
Entropy at 298.15 K (vibrations below 60 cm^-1 counted as 60): 476.9 J/(mol K)
Rotational constants (GHz): 1.429, 0.259, 0.229